**Tautomeric equilibria, computed (isolated molecules, 298.15 K, from a machine-learned potential, ±0.4 kcal/mol)**

tautomer A,tautomer B,ΔH (A to B) (kcal/mol),ΔG (A to B) (kcal/mol)
NC=C(CO)C1CC1,N=CC(CO)C1CC1,-2.4,-1.9
OC=C(CO)C1CC1,O=CC(CO)C1CC1,-7.4,-7.5
SC(=CCl)C1CC1,S=C(CCl)C1CC1,-2.0,-2.0
SC(=CCl)C1CC1,SC(CCl)=C1CC1,9.8,9.3
C=CCC(=O)C1CC1,CC=CC(=O)C1CC1,-4.0,-3.9
C=CCC(=O)C1CC1,C=CC=C(O)C1CC1,8.6,9.0
C=CCC(=O)C1CC1,C=CCC(O)=C1CC1,23.1,22.9
C=CCC(=O)C1CC1,CC=CC(O)=C1CC1,17.3,17.2
CC#CC(=O)C1CC1,CC#CC(O)=C1CC1,22.0,21.7
CC(=O)NC(=O)C1CC1,C=C(O)NC(=O)C1CC1,20.0,20.5
CC(=O)NC(=O)C1CC1,C=C(O)N=C(O)C1CC1,30.5,31.3
CC(=O)NC(=O)C1CC1,CC(=O)N=C(O)C1CC1,7.8,8.1
CC(=O)NC(=O)C1CC1,CC(O)=NC(O)=C1CC1,41.2,41.1
CC(=O)OC(=O)C1CC1,CC(=O)OC(O)=C1CC1,30.1,29.7
CC(=O)OC(=O)C1CC1,C=C(O)OC(O)=C1CC1,56.5,56.6
CC(=O)OC(=O)C1CC1,C=C(O)OC(=O)C1CC1,17.3,18.2
CC(C)(C)C(=O)C1CC1,CC(C)(C)C(O)=C1CC1,22.7,22.7
CC(C)C(=O)C1CC1,CC(C)=C(O)C1CC1,13.8,13.6
CC(C)C(=O)C1CC1,CC(C)C(O)=C1CC1,23.1,23.1
CN(C)C(=O)C1CC1,CN(C)C(O)=C1CC1,34.9,35.5
CP(C)C(=O)C1CC1,CP(C)C(O)=C1CC1,22.0,22.1
CS(=O)(=O)C(=O)C1CC1,CS(=O)(=O)C(O)=C1CC1,20.6,20.9